# Dissociation curves (calculated, gas phase, molecules kept rigid in the shapes that they have in contact, zero with the same shapes far apart, from a machine-learned potential, ±0.4 kJ/mol)

## Cl (hydrogen chloride) and C[N+](=O)[O-] (nitromethane), Cl···O

{"distance_angstrom": 2.82, "interaction_energy_kj_per_mol": -6.5}
{"distance_angstrom": 3.02, "interaction_energy_kj_per_mol": -18.3}
{"distance_angstrom": 3.22, "interaction_energy_kj_per_mol": -20.9}
{"distance_angstrom": 3.42, "interaction_energy_kj_per_mol": -19.5}
{"distance_angstrom": 3.62, "interaction_energy_kj_per_mol": -16.7}
{"distance_angstrom": 3.92, "interaction_energy_kj_per_mol": -12.2}
{"distance_angstrom": 4.22, "interaction_energy_kj_per_mol": -8.5}
{"distance_angstrom": 4.72, "interaction_energy_kj_per_mol": -4.6}
{"distance_angstrom": 5.22, "interaction_energy_kj_per_mol": -2.4}
{"distance_angstrom": 6.22, "interaction_energy_kj_per_mol": -0.7}
{"distance_angstrom": 7.22, "interaction_energy_kj_per_mol": -0.1}
{"distance_angstrom": 9.22, "interaction_energy_kj_per_mol": 0.1}

## c1cncnc1 (pyrimidine) and NC=O (formamide), N···H

{"distance_angstrom": 1.62, "interaction_energy_kj_per_mol": -12.1}
{"distance_angstrom": 1.82, "interaction_energy_kj_per_mol": -29.8}
{"distance_angstrom": 2.02, "interaction_energy_kj_per_mol": -33.6}
{"distance_angstrom": 2.22, "interaction_energy_kj_per_mol": -31.4}
{"distance_angstrom": 2.42, "interaction_energy_kj_per_mol": -27.0}
{"distance_angstrom": 2.72, "interaction_energy_kj_per_mol": -20.0}
{"distance_angstrom": 3.02, "interaction_energy_kj_per_mol": -14.4}
{"distance_angstrom": 3.52, "interaction_energy_kj_per_mol": -8.1}
{"distance_angstrom": 4.02, "interaction_energy_kj_per_mol": -4.6}
{"distance_angstrom": 5.02, "interaction_energy_kj_per_mol": -1.5}
{"distance_angstrom": 6.02, "interaction_energy_kj_per_mol": -0.5}
{"distance_angstrom": 8.02, "interaction_energy_kj_per_mol": 0.0}

## Fc1ccccc1 (fluorobenzene) and OO (hydrogen peroxide), F···H

{"distance_angstrom": 1.56, "interaction_energy_kj_per_mol": -4.4}
{"distance_angstrom": 1.76, "interaction_energy_kj_per_mol": -16.8}
{"distance_angstrom": 1.96, "interaction_energy_kj_per_mol": -19.4}
{"distance_angstrom": 2.16, "interaction_energy_kj_per_mol": -18.1}
{"distance_angstrom": 2.36, "interaction_energy_kj_per_mol": -15.5}
{"distance_angstrom": 2.66, "interaction_energy_kj_per_mol": -11.6}
{"distance_angstrom": 2.96, "interaction_energy_kj_per_mol": -8.5}
{"distance_angstrom": 3.46, "interaction_energy_kj_per_mol": -5.1}
{"distance_angstrom": 3.96, "interaction_energy_kj_per_mol": -3.2}
{"distance_angstrom": 4.96, "interaction_energy_kj_per_mol": -1.4}
{"distance_angstrom": 5.96, "interaction_energy_kj_per_mol": -0.7}
{"distance_angstrom": 7.96, "interaction_energy_kj_per_mol": -0.3}